## Isomers of C12H16O2 (computed, gas phase, 298.15 K, from a machine-learned potential, ±3 kJ/mol)

| isomer | relative enthalpy (kJ/mol) |
| --- | --- |
| CC(=O)O/C=C/C=C/C=C/C1CCC1 | 45 |
| COC(=O)/C=C/C=C/C=C/C1CCC1 | 47 |
| CC(=O)C/C=C/C=C/C=C/CC(C)=O | 0 |